Bonds broken and formed, calculated (isolated molecules, 298.15 K, bond dissociation enthalpies in kcal/mol, from a machine-learned potential, ±0.6 kcal/mol)

O=NOc1ccc([N+](=O)[O-])cc1 + hydrogen bromide, Br → O=[N+]([O-])c1ccc(Br)cc1 + O=NO: ΔH -0.4 kcal/mol
  broken: C-O in O=NOc1ccc([N+](=O)[O-])cc1 73.1, Br-H in hydrogen bromide, Br 87.2
  formed: C-Br in O=[N+]([O-])c1ccc(Br)cc1 81.8, O-H in O=NO 78.9